## Calculated torsional energies (isolated molecules, the rest relaxed at each angle, atoms numbered as in the SMILES, hydrogens last, machine-learned potential, ±0.1 kcal/mol)

### C=CC(=O)C(=O)C#N

| C1-C2-C3-O4 angle (degrees) | relative energy (kcal/mol) |
| --- | --- |
| -120 | 4.4 |
| -60 | 3.9 |
| 0 | 0.0 |
| 60 | 3.9 |
| 120 | 4.4 |
| 180 | 1.2 |

### ClCc1ncccc1-c1ccco1

| Cl1-C2-C3-N4 angle (degrees) | relative energy (kcal/mol) |
| --- | --- |
| -120 | 0.0 |
| -60 | 2.0 |
| 0 | 3.3 |
| 60 | 2.0 |
| 120 | 0.0 |
| 180 | 6.3 |